Calculated enthalpies of isomers of C19H30N2O3 (gas phase, 298.15 K, from a machine-learned potential, ±1.4 kJ/mol)

isomer: enthalpy above the lowest of these (kJ/mol)
- O=C(N[C@]12CCC[C@H](C#CO)[C@@H]1CN[C@@H](O)C2)C1CCCCCC1: 0
- O=C(N[C@]12CCC[C@H](C#CO)[C@H]1CN[C@H](O)C2)C1CCCCCC1: 22
- O=C(N[C@]12CCC[C@@H](C#CO)[C@H]1CN[C@H](O)C2)C1CCCCCC1: 26
- O=C(N[C@]12CCC[C@H](C#CO)[C@H]1CN[C@@H](O)C2)C1CCCCCC1: 35